## Calculated proton affinities (isolated molecules, 298.15 K, ±0.017 eV)

### CC(C)CC=S

| ion formed | atom | proton affinity (eV) |
| --- | --- | --- |
| CC(C)CC=[SH+] | S | 8.585 |

### CC(F)=S

| ion formed | atom | proton affinity (eV) |
| --- | --- | --- |
| CC(F)=[SH+] | S | 8.006 |